## Effects of one substituent, calculated (gas phase, 298.15 K, ±2 kJ/mol)

### Addition of hydrogen cyanide to the carbonyl group with C#N

substituent: molecule | product | reaction enthalpy (kJ/mol)
cyano: C=CCC(=O)c1cccc(C#N)c1 | C=CCC(O)(C#N)c1cccc(C#N)c1 | -42.7
methylsulfonyl: C=CCC(=O)c1cccc(S(C)(=O)=O)c1 | C=CCC(O)(C#N)c1cccc(S(C)(=O)=O)c1 | -41.7
H: C=CCC(=O)c1ccccc1 | C=CCC(O)(C#N)c1ccccc1 | -41.2
acetoxy: C=CCC(=O)c1cccc(OC(C)=O)c1 | C=CCC(O)(C#N)c1cccc(OC(C)=O)c1 | -40.9
ethynyl: C#Cc1cccc(C(=O)CC=C)c1 | C#Cc1cccc(C(O)(C#N)CC=C)c1 | -40.7

### Bond dissociation enthalpy

substituent: molecule | product | bond dissociation enthalpy (kJ/mol)
phenyl: NCOCc1ccccc1 | NC[O] + [CH2]c1ccccc1 | 303.0
methylthio: CSCOCN | [CH2]SC + NC[O] | 329.0
cyclopropyl: NCOCC1CC1 | NC[O] + [CH2]C1CC1 | 344.8
carbamoyl: NCOCC(N)=O | NC[O] + [CH2]C(N)=O | 345.5
aminomethyl: NCCOCN | [CH2]CN + NC[O] | 361.9

2-thienyl: O=C(O)c1ccc(-c2cccs2)[nH]1 | O=C(O)C1=CC=C(c2cccs2)[N]1 + [H] | 370.4
tert-butyl: CC(C)(C)c1ccc(C(=O)O)[nH]1 | CC(C)(C)C1=CC=C(C(=O)O)[N]1 + [H] | 399.0
aminomethyl: NCc1ccc(C(=O)O)[nH]1 | NCC1=CC=C(C(=O)O)[N]1 + [H] | 412.8
carbamoyl: NC(=O)c1ccc(C(=O)O)[nH]1 | NC(=O)C1=CC=C(C(=O)O)[N]1 + [H] | 416.5
trifluoromethyl: O=C(O)c1ccc(C(F)(F)F)[nH]1 | O=C(O)C1=CC=C(C(F)(F)F)[N]1 + [H] | 428.1